# Enthalpies of isomers, calculated (isolated molecules, 298.15 K)

## C8H12O4 (±0.02 eV)

{"isomer": "CC(=O)CC[C@@H](C(C)=O)C(=O)O", "relative_enthalpy_ev": 0.000}
{"isomer": "C=CCC[C@@H](CC(=O)O)C(=O)O", "relative_enthalpy_ev": 0.050}
{"isomer": "CC(=O)O[C@@H](CC1CC1)C(=O)O", "relative_enthalpy_ev": 0.650}
{"isomer": "CC(=O)OC/C=C/COC(C)=O", "relative_enthalpy_ev": 0.732}
{"isomer": "COC(=O)C/C=C/COC(C)=O", "relative_enthalpy_ev": 0.829}
{"isomer": "COC(=O)C/C=C/CC(=O)OC", "relative_enthalpy_ev": 0.929}
{"isomer": "CC(=O)OCC(=O)OCC1CC1", "relative_enthalpy_ev": 1.118}
{"isomer": "CC(=O)OOC(=O)CC1CCC1", "relative_enthalpy_ev": 3.249}

## C6H9NO (±0.016 eV)

{"isomer": "C#CCCNC(C)=O", "relative_enthalpy_ev": 0.000}
{"isomer": "CC[C@@H]1O[C@H]1CC#N", "relative_enthalpy_ev": 0.067}
{"isomer": "C#C[C@@H](N)CC(C)=O", "relative_enthalpy_ev": 0.580}
{"isomer": "CN(C)/C=C/C=C=O", "relative_enthalpy_ev": 0.583}

## C12H11ClN4O3S (±0.04 eV)

{"isomer": "CC[C@@H](Cl)c1ncnc2c1S[C@@H](OC(=O)c1ncno1)C2", "relative_enthalpy_ev": 0.000}
{"isomer": "CC(=O)N(c1ccc2nccnc2c1)S(=O)(=O)[C@@]1(Cl)CN1", "relative_enthalpy_ev": 0.527}

## C12H14OS (±0.01 eV)

{"isomer": "C=C(C)/C=C/c1cccc([S@@](C)=O)c1", "relative_enthalpy_ev": 0.000}
{"isomer": "C=C(C)/C=C\\c1cccc([S@@](C)=O)c1", "relative_enthalpy_ev": 0.246}

## C12H19O2P (±0.011 eV)

{"isomer": "Cc1ccc([C@@H](O)[C@H](O)CP(C)C)cc1", "relative_enthalpy_ev": 0.000}
{"isomer": "Cc1ccc([C@@H](O)[C@@H](O)CP(C)C)cc1", "relative_enthalpy_ev": 0.060}

## C9H13NO2 (±0.02 eV)

{"isomer": "C=C(C)[C@@H](C=O)/C=C\\NC(C)=O", "relative_enthalpy_ev": 0.000}
{"isomer": "CC(=O)N/C=C\\[C@@H](C=O)C1CC1", "relative_enthalpy_ev": 0.347}
{"isomer": "CC(=O)N[C@@H](C=O)/C=C\\C1CC1", "relative_enthalpy_ev": 0.495}
{"isomer": "CC(=O)O/C=C/C=N/C1CCC1", "relative_enthalpy_ev": 0.732}
{"isomer": "COC(=O)/N=C/C=C/C1CCC1", "relative_enthalpy_ev": 0.748}

## C18H28N4O (±0.014 eV)

{"isomer": "NCN1CNC[C@@H](CO[C@@H]2CCc3ncccc3C2)[C@@H]2CC[C@H]21", "relative_enthalpy_ev": 0.000}
{"isomer": "NCN1CNC[C@@H](CO[C@@H]2CCc3ncccc3C2)[C@@H]2CC[C@@H]21", "relative_enthalpy_ev": 0.018}
{"isomer": "NCN1CNC[C@@H](CO[C@@H]2CCc3ncccc3C2)[C@H]2CC[C@@H]21", "relative_enthalpy_ev": 0.026}
{"isomer": "NCN1CNC[C@@H](CO[C@@H]2CCc3ncccc3C2)[C@H]2CC[C@H]21", "relative_enthalpy_ev": 0.068}

## C9H15NO2 (±0.01 eV)

{"isomer": "C=C(C)C/N=C(\\C[C@@H]1CO1)OC", "relative_enthalpy_ev": 0.000}
{"isomer": "C=C(C)C/N=C(/C[C@@H]1CO1)OC", "relative_enthalpy_ev": 0.165}